**Geometry (computed, gas phase, Å, at the energy minimum)**

22
C8H12O2
H 0.028 3.955 0.553
C 1.151 0.637 0.582
O -0.341 -1.849 0.442
C 0.270 0.212 -0.589
H -1.039 -3.575 -0.465
C 0.009 2.891 0.362
H -1.960 2.865 -0.353
H 0.585 -3.692 0.249
C -0.410 -3.254 0.371
C -1.124 0.814 -0.442
C 0.218 -1.295 -0.729
C -1.071 2.281 -0.146
H 1.228 -1.694 -0.885
H 0.723 0.243 1.509
H -1.706 0.644 -1.351
H 0.712 0.603 -1.512
H -0.845 -3.605 1.302
C 1.228 2.140 0.717
H -0.390 -1.574 -1.600
H 2.165 0.249 0.495
H -1.656 0.300 0.364
O 2.225 2.704 1.125
SMILES: COC[C@H]1CC=CC(=O)C1

27
C9H16OSi
C -0.302 -1.409 2.351
H 0.577 2.865 -2.511
H -0.197 -0.598 3.073
C -0.116 0.598 0.052
C -1.618 0.513 -0.240
H -1.367 -1.580 2.193
H 0.809 -2.202 -1.424
H 2.955 -0.600 0.148
H -2.200 0.203 0.627
C -1.289 2.638 -1.585
H 0.028 1.365 0.824
H -0.750 -2.554 -0.677
C -2.175 1.834 -0.722
C 2.406 -0.796 1.071
H 0.665 0.272 -1.950
H 0.113 -2.311 2.804
O -3.300 2.205 -0.445
H 2.827 -1.698 1.518
C -0.023 2.273 -1.829
C 0.624 1.074 -1.202
H 0.710 -3.335 -0.081
Si 0.577 -1.011 0.752
H 2.595 0.032 1.756
C 0.311 -2.398 -0.473
H -1.799 -0.218 -1.037
H -1.723 3.525 -2.026
H 1.663 1.313 -0.966
SMILES: C[Si](C)(C)[C@H]1CC=CC(=O)C1